Computed conformers of O=C(Nc1cocn1)[C@H]1C[C@@H]2NNC[C@H]2CCN1 (isolated molecules, atoms numbered as in the SMILES, hydrogens last, ±0.4 kJ/mol)

{"conformer": "1", "shape": "O1-C2-N3-C4 1°; C2-N3-C4-C5 -1°; O1-C2-C9-C10 39°", "relative_energy_kj_per_mol": 0.00}
{"conformer": "2", "shape": "O1-C2-N3-C4 0°; C2-N3-C4-C5 -1°; O1-C2-C9-C10 67°", "relative_energy_kj_per_mol": 3.53}
{"conformer": "3", "shape": "O1-C2-N3-C4 0°; C2-N3-C4-C5 0°; O1-C2-C9-C10 -143°; hydrogen bond N18-H···O1 2.09 Å", "relative_energy_kj_per_mol": 8.02}
{"conformer": "4", "shape": "O1-C2-N3-C4 1°; C2-N3-C4-C5 0°; O1-C2-C9-C10 38°", "relative_energy_kj_per_mol": 9.02}
{"conformer": "5", "shape": "O1-C2-N3-C4 -1°; C2-N3-C4-C5 0°; O1-C2-C9-C10 87°", "relative_energy_kj_per_mol": 12.54}